**Calculated conformers of CC(C)[C@@]1([N+](=O)[O-])CCCNC1 (gas phase, atoms numbered as in the SMILES, hydrogens last, ±0.1 kcal/mol)**

| conformer | shape | energy above the lowest (kcal/mol) |
| --- | --- | --- |
| 1 | C1-C2-C4-N5 53°; C2-C4-N5-O6 68°; C2 on C4 equatorial; N5 on C4 axial | 0.00 |
| 2 | C1-C2-C4-N5 173°; C2-C4-N5-O6 102°; C2 on C4 equatorial; N5 on C4 axial | 0.63 |
| 3 | C1-C2-C4-N5 76°; C2-C4-N5-O6 -76°; C2 on C4 equatorial; N5 on C4 axial | 0.80 |
| 4 | C1-C2-C4-N5 45°; C2-C4-N5-O6 75°; C2 on C4 axial; N5 on C4 equatorial | 1.00 |
| 5 | C1-C2-C4-N5 -171°; C2-C4-N5-O6 84°; C2 on C4 equatorial; N5 on C4 axial | 2.02 |